**Effects of one substituent (calculated, isolated molecules, 298.15 K, machine-learned potential, ±2 kJ/mol)**

**Bond dissociation enthalpy**

substituent,molecule,product,bond dissociation enthalpy (kJ/mol)
tert-butyl,CC(=O)Nc1ccc2ccc(C(C)(C)C)nc2c1,CC(=O)Nc1ccc2[c]cc(C(C)(C)C)nc2c1 + [H],469
cyclopropyl,CC(=O)Nc1ccc2ccc(C3CC3)nc2c1,CC(=O)Nc1ccc2[c]cc(C3CC3)nc2c1 + [H],470
methylthio,CSc1ccc2ccc(NC(C)=O)cc2n1,CSc1c[c]c2ccc(NC(C)=O)cc2n1 + [H],471
bromo,CC(=O)Nc1ccc2ccc(Br)nc2c1,CC(=O)Nc1ccc2[c]cc(Br)nc2c1 + [H],472
nitro,CC(=O)Nc1ccc2ccc([N+](=O)[O-])nc2c1,CC(=O)Nc1ccc2[c]cc([N+](=O)[O-])nc2c1 + [H],475

substituent,molecule,product,bond dissociation enthalpy (kJ/mol)
dimethylphosphino,CP(C)COC(=O)CS(C)=O,CP(C)C[O] + CS(=O)C[C]=O,391
acetoxy,CC(=O)OCOC(=O)CS(C)=O,CC(=O)OC[O] + CS(=O)C[C]=O,411
trifluoromethyl,CS(=O)CC(=O)OCC(F)(F)F,CS(=O)C[C]=O + [O]CC(F)(F)F,417
vinyl,C=CCOC(=O)CS(C)=O,C=CC[O] + CS(=O)C[C]=O,420
fluoromethyl,CS(=O)CC(=O)OCCF,CS(=O)C[C]=O + [O]CCF,422

**Deprotonation enthalpy**

substituent,molecule,product,deprotonation enthalpy (kJ/mol)
methylsulfonyl,CS(=O)(=O)c1cccc(CCC=O)c1,CS(=O)(=O)c1cccc(C[CH-]C=O)c1,1456
acetyl,CC(=O)c1cccc(CCC=O)c1,CC(=O)c1cccc(C[CH-]C=O)c1,1472
formyl,O=CCCc1cccc(C=O)c1,O=C[CH-]Cc1cccc(C=O)c1,1474
mercapto,O=CCCc1cccc(S)c1,O=C[CH-]Cc1cccc(S)c1,1485
vinyl,C=Cc1cccc(CCC=O)c1,C=Cc1cccc(C[CH-]C=O)c1,1492